Isomers, calculated (isolated molecules, 298.15 K)

C12H20 (±0.2 kcal/mol)

| isomer | enthalpy above the lowest of these (kcal/mol) |
| --- | --- |
| C1CC[C@H]2[C@H](C1)CC[C@@H]1CC[C@@H]12 | 0.0 |
| C1CC[C@H]2[C@H](C1)CC[C@H]1CC[C@H]12 | 3.8 |
| C1CC[C@H]2[C@H](C1)CC[C@H]1CC[C@@H]12 | 4.9 |
| C1CC[C@H]2[C@@H](C1)CC[C@H]1CC[C@H]12 | 6.0 |

C12H12N6 (±0.8 kcal/mol)

| isomer | enthalpy above the lowest of these (kcal/mol) |
| --- | --- |
| Nc1cncnc1CCc1ccc2n[nH]nc2c1 | 0.0 |
| C(=N\c1cnncn1)/c1ccc2c(n1)CCCN2 | 16.2 |

C15H24BrNO4Si (±0.3 kcal/mol)

| isomer | enthalpy above the lowest of these (kcal/mol) |
| --- | --- |
| COC(=O)c1coc(NC[C@H]2COCC[C@@H]2[Si](C)(C)CBr)c1 | 0.0 |
| COC(=O)c1coc(NC[C@H]2COCC[C@H]2[Si](C)(C)CBr)c1 | 1.0 |

C12H13N3OS (±0.3 kcal/mol)

| isomer | enthalpy above the lowest of these (kcal/mol) |
| --- | --- |
| O/N=C/c1n[nH]c2ccc3c(c12)CCSCC3 | 0.0 |
| O/N=C\c1n[nH]c2ccc3c(c12)CCSCC3 | 2.0 |

C9H18FNO (±0.2 kcal/mol)

| isomer | enthalpy above the lowest of these (kcal/mol) |
| --- | --- |
| CC[C@H](F)[C@@H]1OCCC[C@@H]1CN | 0.0 |
| CC[C@H](F)[C@@H]1OCCC[C@H]1CN | 0.6 |
| CC[C@H](F)[C@H]1OCCC[C@H]1CN | 1.1 |
| CC[C@H](F)[C@H]1OCCC[C@@H]1CN | 1.6 |

C16H29F3N2 (±0.3 kcal/mol)

| isomer | enthalpy above the lowest of these (kcal/mol) |
| --- | --- |
| CC(C)[C@H]1CCCCC[C@@H]2C[C@](N)(C(F)(F)F)C[C@@]21CN | 0.0 |
| CC(C)[C@H]1CCCCC[C@H]2C[C@@](N)(C(F)(F)F)C[C@]21CN | 0.3 |
| CC(C)[C@H]1CCCCC[C@H]2C[C@](N)(C(F)(F)F)C[C@@]21CN | 0.8 |
| CC(C)[C@H]1CCCCC[C@H]2C[C@](N)(C(F)(F)F)C[C@]21CN | 5.9 |